**Isomers of C13H18O, calculated (isolated molecules, 298.15 K, ±0.2 kcal/mol)**

| isomer | ΔH relative to the lowest isomer listed (kcal/mol) |
| --- | --- |
| COc1ccc([C@H]2C[C@@H]2C(C)C)cc1 | 0.0 |
| COc1ccc([C@H]2C[C@H]2C(C)C)cc1 | 0.9 |